Acidities, calculated (isolated molecules, 298.15 K, machine-learned potential, ±0.02 eV)

O=C(Oc1cccc(CCO)c1)C1CCSC1:

{"ion_formed": "O=C(Oc1cccc(CCO)c1)[C-]1CCSC1", "atom": "C", "deprotonation_enthalpy_ev": 15.377}
{"ion_formed": "O=C(Oc1cccc(CC[O-])c1)C1CCSC1", "atom": "O", "deprotonation_enthalpy_ev": 15.915}

NC(=O)C1CCCC(C(=O)O)N1:

{"ion_formed": "NC(=O)C1CCCC(C(=O)[O-])N1", "atom": "O", "deprotonation_enthalpy_ev": 14.500}
{"ion_formed": "[NH-]C(=O)C1CCCC(C(=O)O)N1", "atom": "N", "deprotonation_enthalpy_ev": 15.102}
{"ion_formed": "NC(=O)C1CCCC(C(=O)O)[N-]1", "atom": "N", "deprotonation_enthalpy_ev": 15.271}
{"ion_formed": "NC(=O)C1CCC[C-](C(=O)O)N1", "atom": "C", "deprotonation_enthalpy_ev": 15.608}
{"ion_formed": "NC(=O)[C-]1CCCC(C(=O)O)N1", "atom": "C", "deprotonation_enthalpy_ev": 15.712}

CC(=O)c1cnc(F)nc1:

{"ion_formed": "[CH2-]C(=O)c1cnc(F)nc1", "atom": "C", "deprotonation_enthalpy_ev": 15.160}